Reaction enthalpies from bond strengths, calculated (gas phase, 298.15 K, bond dissociation enthalpies in kJ/mol, ±2 kJ/mol):

PC=CC1CO1 + Cl (hydrogen chloride) -> PC=CC1OC1Cl + [H][H] (hydrogen)
Broken: C-H in PC=CC1CO1 432.4, Cl-H in Cl (hydrogen chloride) 431.1
Formed: C-Cl in PC=CC1OC1Cl 370.5, H-H in [H][H] (hydrogen) 435.4
ΔH = 863.5 - 805.9 = 57.6 kJ/mol

PC=Cc1cccs1 + OO (hydrogen peroxide) -> Oc1cccs1 (2-hydroxythiophene) + OC=CP
Broken: C-C in PC=Cc1cccs1 506.2, O-O in OO (hydrogen peroxide) 209.5
Formed: C-O in Oc1cccs1 (2-hydroxythiophene) 462.6, C-O in OC=CP 463.2
ΔH = 715.7 - 925.8 = -210.1 kJ/mol

C=CCC=CS + CCl (chloromethane) -> C=CC (propene) + SC=CCCl
Broken: C-C in C=CCC=CS 348.4, C-Cl in CCl (chloromethane) 349.7
Formed: C-C in C=CC (propene) 423.0, C-Cl in SC=CCCl 279.0
ΔH = 698.1 - 702.0 = -3.9 kJ/mol

C[Si](C)(C)C=CS + OO (hydrogen peroxide) -> C[Si](C)(C)C=C(O)S + O (water)
Broken: C-H in C[Si](C)(C)C=CS 430.5, O-O in OO (hydrogen peroxide) 209.5
Formed: C-O in C[Si](C)(C)C=C(O)S 428.7, H-O in O (water) 496.4
ΔH = 640.0 - 925.1 = -285.1 kJ/mol